A molecule relaxed and distorted: calculated positions (Å); atoms in the order of the SMILES, hydrogens last

N#CCN(C=O)CCO:

Relaxed:
{"atoms": ["N", "C", "C", "N", "C", "O", "C", "C", "O", "H", "H", "H", "H", "H", "H", "H", "H"],
 "positions": [[2.08, -0.403, 1.84], [1.073, 0.145, 1.686], [-0.212, 0.799, 1.379], [-0.873, 0.166, 0.264], [-1.614, -0.949, 0.537], [-1.818, -1.366, 1.655], [-0.475, 0.493, -1.091], [0.961, 0.101, -1.419], [1.174, -1.277, -1.21], [-0.853, 0.721, 2.254], [-0.03, 1.849, 1.153], [-2.025, -1.414, -0.368], [-1.147, -0.045, -1.758], [-0.614, 1.563, -1.264], [1.67, 0.701, -0.843], [1.138, 0.313, -2.474], [1.566, -1.399, -0.342]]}

78.0 kcal/mol higher:
{"atoms": ["N", "C", "C", "N", "C", "O", "C", "C", "O", "H", "H", "H", "H", "H", "H", "H", "H"],
 "positions": [[2.107, -0.406, 1.792], [1.141, 0.211, 1.782], [-0.294, 0.757, 1.333], [-0.857, 0.178, 0.375], [-1.506, -0.917, 0.549], [-1.858, -1.361, 1.654], [-0.541, 0.442, -1.156], [0.903, 0.043, -1.424], [1.158, -1.139, -1.104], [-0.988, 0.738, 2.324], [-0.109, 1.87, 0.991], [-2.085, -1.313, -0.364], [-1.037, -0.115, -1.773], [-0.695, 1.485, -1.181], [1.63, 0.74, -0.887], [1.246, 0.245, -2.559], [1.48, -1.458, -0.259]]}